## Reaction enthalpies from bond strengths (computed, gas phase, 298.15 K, bond dissociation enthalpies in kJ/mol, machine-learned potential, ±2 kJ/mol)

Cc1c[nH]c(S)n1 + F → CF + Sc1ncc[nH]1
Broken: C-C in Cc1c[nH]c(S)n1 460.6, F-H in F 570.3
Formed: C-F in CF 461.5, C-H in Sc1ncc[nH]1 493.4
ΔH = 1030.9 - 954.9 = 76.0 kJ/mol

CC(C)(C)c1ccc(F)cc1 + F → Fc1ccc(F)cc1 + CC(C)C
Broken: C-C in CC(C)(C)c1ccc(F)cc1 414.1, F-H in F 570.3
Formed: C-F in Fc1ccc(F)cc1 528.4, C-H in CC(C)C 404.9
ΔH = 984.4 - 933.3 = 51.1 kJ/mol